## Computed reaction enthalpies from bond strengths (isolated molecules, 298.15 K, bond dissociation enthalpies in kcal/mol, from a machine-learned potential, ±0.6 kcal/mol)

COc1cccc(C=CCOC(C)=O)c1 + BrBr -> CC(=O)OBr + COc1cccc(C=CCBr)c1; broken O-C in COc1cccc(C=CCOC(C)=O)c1 69.5, Br-Br in BrBr 46.0; formed O-Br in CC(=O)OBr 42.5, C-Br in COc1cccc(C=CCBr)c1 52.1; ΔH 115.5 - 94.6 = 20.9 kcal/mol